# Conformers, computed (isolated molecules, atoms numbered as in the SMILES, hydrogens last, from a machine-learned potential, ±0.4 kJ/mol)

## COC(=O)[C@@H]1O[C@H]1Oc1ccccc1

conformer: shape, energy above the lowest (kJ/mol)
1: C1-O2-C3-O4 1°; O2-C3-C5-O6 -151°; O6-C7-O8-C9 -86°; C7-O8-C9-C10 -162°, 0.0
2: C1-O2-C3-O4 1°; O2-C3-C5-O6 29°; O6-C7-O8-C9 -87°; C7-O8-C9-C10 21°, 1.2
3: C1-O2-C3-O4 1°; O2-C3-C5-O6 24°; O6-C7-O8-C9 168°; C7-O8-C9-C10 -17°, 7.7

## COC(=O)[C@@H]1O[C@@H]1[Si](C)(C)C

1: C1-O2-C3-O4 1°; O2-C3-C5-O6 -159°; O6-C7-Si8-C9 7°, 0.0
2: C1-O2-C3-O4 1°; O2-C3-C5-O6 -156°; O6-C7-Si8-C9 123°, 0.0
3: C1-O2-C3-O4 -1°; O2-C3-C5-O6 -20°; O6-C7-Si8-C9 -48°, 5.2
4: C1-O2-C3-O4 0°; O2-C3-C5-O6 178°; O6-C7-Si8-C9 -174°, 6.6
5: C1-O2-C3-O4 0°; O2-C3-C5-O6 179°; O6-C7-Si8-C9 73°, 6.7

## COC(=O)[C@@H]1O[C@H]1[Si](C)(C)C

1: C1-O2-C3-O4 1°; O2-C3-C5-O6 -151°; O6-C7-Si8-C9 -71°, 0.0
2: C1-O2-C3-O4 1°; O2-C3-C5-O6 28°; O6-C7-Si8-C9 167°, 0.4